## Conformers (computed, isolated molecules, atoms numbered as in the SMILES, hydrogens last, ±0.1 kcal/mol)

### C=C(CP(C)C)c1nnn[nH]1

conformer,shape,relative energy (kcal/mol)
1,C1-C2-C3-P4 113°; C2-C3-P4-C5 -72°; C1-C2-C7-N8 26°,0.00
2,C1-C2-C3-P4 92°; C2-C3-P4-C5 -57°; C1-C2-C7-N8 164°,1.61
3,C1-C2-C3-P4 101°; C2-C3-P4-C5 177°; C1-C2-C7-N8 156°,1.98

### NN/C(=N\c1nnc2ncncc2n1)c1cccnc1[N+](=O)[O-]

conformer,shape,relative energy (kcal/mol)
1,H24-N1-N2-C3 114°; N1-N2-C3-N4 -178°; C3-N4-C5-N6 2°; N2-C3-C15-C16 126°; N19-C20-N21-O22 145°; hydrogen bond N2-H···N6 1.89 Å,0.00
2,H24-N1-N2-C3 -126°; N1-N2-C3-N4 179°; C3-N4-C5-N6 -176°; N2-C3-C15-C16 129°; N19-C20-N21-O22 143°; hydrogen bond N2-H···N14 1.89 Å,0.00
3,H24-N1-N2-C3 -147°; N1-N2-C3-N4 -167°; C3-N4-C5-N6 -4°; N2-C3-C15-C16 85°; N19-C20-N21-O22 -145°; hydrogen bond N2-H···N6 1.91 Å,1.10
4,H24-N1-N2-C3 83°; N1-N2-C3-N4 157°; C3-N4-C5-N6 -169°; N2-C3-C15-C16 126°; N19-C20-N21-O22 107°; hydrogen bond N1-H···O23 2.15 Å; hydrogen bond N2-H···N14 1.94 Å,3.05

### O/N=C/[C@@]1(C(F)F)CCCOC1

conformer,shape,relative energy (kcal/mol)
1,H13-O1-N2-C3 179°; N2-C3-C4-C5 127°; C3-C4-C5-F6 63°; C3 on C4 equatorial; C5 on C4 axial,0.00
2,H13-O1-N2-C3 180°; N2-C3-C4-C5 -73°; C3-C4-C5-F6 -178°; C3 on C4 axial; C5 on C4 equatorial,0.22
3,H13-O1-N2-C3 -180°; N2-C3-C4-C5 -171°; C3-C4-C5-F6 63°; C3 on C4 equatorial; C5 on C4 axial,0.40
4,H13-O1-N2-C3 180°; N2-C3-C4-C5 -111°; C3-C4-C5-F6 -56°; C3 on C4 axial; C5 on C4 equatorial,0.67
5,H13-O1-N2-C3 178°; N2-C3-C4-C5 21°; C3-C4-C5-F6 -174°; C3 on C4 axial; C5 on C4 equatorial,1.58

### O=C(Oc1nnco1)c1cccc2ncncc12

conformer,shape,relative energy (kcal/mol)
1,O1-C2-O3-C4 1°; C2-O3-C4-N5 103°; O1-C2-C9-C10 -166°,0.00
2,O1-C2-O3-C4 1°; C2-O3-C4-N5 104°; O1-C2-C9-C10 173°,0.09
3,O1-C2-O3-C4 -4°; C2-O3-C4-N5 -103°; O1-C2-C9-C10 -26°,1.55
4,O1-C2-O3-C4 0°; C2-O3-C4-N5 -100°; O1-C2-C9-C10 26°,1.80